A distorted molecule, computed positions (Å), displacements from the relaxed shape (Å), forces (eV/Å, ±0.009) and work on the way back, half of force times distance (eV). Atoms in the order of the SMILES, hydrogens last

FCCC#COC(F)(F)F

atom x y z dx dy dz Fx Fy Fz work
F1 2.689 0.159 0.609 0.000 0.000 0.000 -0.019 -0.003 0.010 0.000
C2 1.921 0.933 1.458 0.000 0.000 0.000 0.028 0.026 -0.049 0.000
C3 0.561 0.294 1.649 0.000 0.000 0.000 0.009 -0.035 0.013 0.000
C4 -0.226 0.250 0.417 0.000 0.000 0.000 0.002 0.027 0.007 0.000
C5 -0.858 0.215 -0.601 0.000 0.000 0.000 -1.985 0.309 -3.127 0.000
O6 -1.636 0.240 -1.831 -0.071 0.002 -0.112 3.008 1.418 4.969 0.384
C7 -1.811 -0.993 -2.274 0.000 0.000 0.000 -0.652 -0.739 -1.150 0.000
F8 -2.525 -0.779 -3.356 0.000 0.000 0.000 -0.523 -0.770 -0.933 0.000
F9 -0.690 -1.612 -2.601 0.000 0.000 0.000 0.135 -0.105 0.099 0.000
F10 -2.489 -1.771 -1.447 0.000 0.000 0.000 0.041 -0.118 0.167 0.000
H11 2.444 1.000 2.411 0.000 0.000 0.000 -0.015 -0.003 0.002 0.000
H12 1.833 1.924 1.016 0.000 0.000 0.000 0.002 -0.007 0.006 0.000
H13 0.020 0.860 2.409 0.000 0.000 0.000 -0.025 0.004 -0.009 0.000
H14 0.694 -0.718 2.030 0.000 0.000 0.000 -0.006 -0.006 -0.006 0.000

Sum of the work: 0.384 eV. Energy above the relaxed shape: 0.420 eV